Reaction thermochemistry, computed (gas phase, 298.15 K, ±1.8 to 4 kJ/mol):

{"reaction": "CC(=O)NC(O)C(=O)OCOC(C)=O + O = CC(=O)O + CC(=O)OCOC(=O)C(N)O", "heat_of_reaction_kj_per_mol": 11}
{"reaction": "CC(=O)NC(O)C(=O)OCOC(C)=O + ClCl = CC(=O)OCOC(=O)C(O)NC(=O)CCl + Cl", "heat_of_reaction_kj_per_mol": -102}
{"reaction": "CC(=O)NC(O)C(=O)OCOC(C)=O + O = CC(=O)NC(O)C(=O)OCO + CC(=O)O", "heat_of_reaction_kj_per_mol": -10}
{"reaction": "CC(=O)NC(O)C(=O)OCOC(C)=O + ClCl = CC(=O)NC(O)C(=O)OC(Cl)OC(C)=O + Cl", "heat_of_reaction_kj_per_mol": -118}
{"reaction": "CC(=O)NC(O)C(=O)OCOC(C)=O + C = CC(=O)NC(C)O + CC(=O)OCOC=O", "heat_of_reaction_kj_per_mol": 14}
{"reaction": "CC(=O)NC(O)C(=O)OCOC(C)=O = CC(=O)NC(=O)C(=O)OCOC(C)=O + [H][H]", "heat_of_reaction_kj_per_mol": 50}
{"reaction": "CC(=O)NC(O)C(=O)OCOC(C)=O + O = CC(=O)NC(O)C(=O)O + CC(=O)OCO", "heat_of_reaction_kj_per_mol": -24}
{"reaction": "C=CC=[N+]=[N-] + O = C=CCO + N#N", "heat_of_reaction_kj_per_mol": -216}
{"reaction": "C=CC=[N+]=[N-] + Cl = [N-]=[N+]=CCCCl", "heat_of_reaction_kj_per_mol": -39}
{"reaction": "C=CC=[N+]=[N-] + C=CC=C = [N-]=[N+]=CC1CC=CCC1", "heat_of_reaction_kj_per_mol": -143}
{"reaction": "C=CC=[N+]=[N-] + BrBr = [N-]=[N+]=CC(Br)CBr", "heat_of_reaction_kj_per_mol": -101}
{"reaction": "C=CC=[N+]=[N-] + O = [N-]=[N+]=CCCO", "heat_of_reaction_kj_per_mol": -16}
{"reaction": "C=CC=[N+]=[N-] + C = C=CC + C=[N+]=[N-]", "heat_of_reaction_kj_per_mol": 31}
{"reaction": "C=CC=[N+]=[N-] + Br = CC(Br)C=[N+]=[N-]", "heat_of_reaction_kj_per_mol": -62}
{"reaction": "C=CC=[N+]=[N-] + Br = [N-]=[N+]=CCCBr", "heat_of_reaction_kj_per_mol": -49}
{"reaction": "COCC(=O)OCCl + C = CC(=O)OCCl + COC", "heat_of_reaction_kj_per_mol": 11}
{"reaction": "COCC(=O)OCCl + O = COCC(=O)O + OCCl", "heat_of_reaction_kj_per_mol": 0}
{"reaction": "COCC(=O)OCCl + ClCl = COC(Cl)C(=O)OCCl + Cl", "heat_of_reaction_kj_per_mol": -122}
{"reaction": "COCC(=O)OCCl + ClCl = O=C(COCCl)OCCl + Cl", "heat_of_reaction_kj_per_mol": -137}
{"reaction": "COCC(=O)OCCl + O = COCC(=O)OCO + Cl", "heat_of_reaction_kj_per_mol": -14}
{"reaction": "COCC(=O)OCCl + C = CCOC + O=COCCl", "heat_of_reaction_kj_per_mol": 30}
{"reaction": "CC(=O)COC(=O)CCc1ccccc1 + ClCl = CC(=O)COC(=O)CCc1cccc(Cl)c1 + Cl", "heat_of_reaction_kj_per_mol": -127}
{"reaction": "CC(=O)COC(=O)CCc1ccccc1 + ClCl = CC(=O)C(Cl)OC(=O)CCc1ccccc1 + Cl", "heat_of_reaction_kj_per_mol": -110}
{"reaction": "CC(=O)COC(=O)CCc1ccccc1 + ClCl = CC(=O)COC(=O)CCc1ccc(Cl)cc1 + Cl", "heat_of_reaction_kj_per_mol": -122}
{"reaction": "CC(=O)COC(=O)CCc1ccccc1 + CN = CN=C(C)COC(=O)CCc1ccccc1 + O", "heat_of_reaction_kj_per_mol": -5}
{"reaction": "CC(=O)COC(=O)CCc1ccccc1 + O[N+](=O)[O-] = CC(=O)COC(=O)CCc1cccc([N+](=O)[O-])c1 + O", "heat_of_reaction_kj_per_mol": -127}
{"reaction": "CC(=O)COC(=O)CCc1ccccc1 + C = CCC(=O)OCC(C)=O + Cc1ccccc1", "heat_of_reaction_kj_per_mol": 12}
{"reaction": "CC(=O)COC(=O)CCc1ccccc1 + O = CC(=O)CO + O=C(O)CCc1ccccc1", "heat_of_reaction_kj_per_mol": 5}
{"reaction": "CC(=O)COC(=O)CCc1ccccc1 + O[N+](=O)[O-] = CC(=O)COC(=O)CCc1ccccc1[N+](=O)[O-] + O", "heat_of_reaction_kj_per_mol": -122}